Computed geometry (gas phase, Å, at the energy minimum)

33
C13H16O4
O 1.3944 0.3197 2.2989
H -3.3141 0.6853 2.9439
C 4.0478 -0.8812 -2.2870
H 1.9710 -3.2441 -0.8333
H 4.6214 -0.7764 -3.1981
H -0.5200 1.4065 -1.0526
H 3.1938 -2.7919 -2.9115
O 2.6243 -0.8040 -2.4682
C 2.5381 -1.4493 0.1951
H 1.4685 1.0666 0.3753
C 1.0958 -1.0360 0.3170
C 3.2084 -2.0617 -2.1107
H 0.6536 -1.0515 -0.6809
H 4.4212 -0.3651 -1.4127
C -5.2019 2.1687 -0.1674
C -1.1275 1.2363 -0.1716
H -6.2428 2.3366 0.0879
C -0.5418 0.7183 0.9751
O -4.6004 1.6193 0.9868
C 0.9125 0.3321 0.9686
H 2.3282 0.0922 2.2323
C -2.6898 0.8295 2.0739
H -5.1410 1.4797 -1.0119
H -4.7372 3.1175 -0.4415
O 3.4337 -0.8857 0.7948
C 2.8438 -2.5965 -0.7450
C -3.2694 1.3439 0.9136
C -1.3407 0.5192 2.1019
H 3.6767 -3.1740 -0.3454
H -0.8903 0.1342 3.0048
H -2.9039 1.9544 -1.1257
C -2.4851 1.5500 -0.2175
H 0.5730 -1.7931 0.9111
SMILES: COc1ccc([C@@H](O)CC(=O)C[C@@H]2CO2)cc1

33
C13H16O4
H -5.7020 -3.9157 -1.1803
C -2.2598 0.2334 0.3230
C -3.4054 -0.3834 -0.1446
C 2.7402 2.3931 -0.7253
C -2.3547 -2.5338 0.1405
O 4.8600 3.5073 -1.3314
C 0.1106 0.1891 1.1564
H -3.9587 -4.1100 -1.4606
H 6.1458 2.6211 0.1149
H -2.3736 -3.6112 0.0864
H -0.1706 1.0020 1.8358
H -4.6058 -4.1567 0.1977
H -4.2759 0.1886 -0.4320
C 0.8489 0.7954 -0.0359
H 0.1870 1.4447 -0.6144
C 4.0178 3.0366 -0.2781
O -4.6238 -2.2919 -0.7110
C -1.2036 -1.8951 0.6063
O 2.5197 1.5559 1.4930
H -0.3514 -2.4834 0.9123
C 5.3072 2.4053 -0.5329
C -1.1403 -0.5135 0.7000
H 2.0282 3.1527 -1.0607
H 1.6893 -0.2188 2.1531
O 0.9413 -0.7339 1.8322
H -2.2390 1.3136 0.4063
H 1.1595 -0.0085 -0.7103
C -4.7141 -3.7004 -0.7878
H 2.9257 1.7527 -1.5908
H 3.9417 3.7091 0.5669
C 2.0780 1.5783 0.3601
C -3.4561 -1.7759 -0.2408
H 5.3340 1.4530 -1.0482
SMILES: COc1ccc([C@@H](O)CC(=O)C[C@H]2CO2)cc1

35
C13H18N4
H 1.2701 -0.8940 2.9438
H -3.2138 0.2329 0.9458
C 1.0976 0.3234 1.0732
H 2.7368 -2.2382 0.7482
N -1.1763 0.6888 -2.4935
H 1.6033 2.4434 1.5812
H -0.8370 -0.7501 -0.6827
H -1.9180 -2.2166 1.0825
C 2.0541 1.4524 1.5514
H 0.2248 -2.8736 2.1205
H -0.7199 1.3131 1.5453
C -2.4609 0.6763 -2.2129
H -2.5105 0.9517 -5.3993
C 1.2459 -0.9932 1.8552
N -1.0555 0.8070 -3.8644
C -1.2068 -0.3449 0.2610
N -3.1850 0.7950 -3.3620
H 4.0564 1.1156 0.5368
H -1.5022 -1.0083 2.2936
H 2.8137 1.9018 -0.4568
C 2.5994 -1.2302 1.1360
C 2.9861 1.1833 0.3432
H 3.4739 -0.9635 1.7294
N -3.1449 0.6328 -1.0088
H -4.1863 0.8340 -3.4173
H -0.2068 1.5310 -0.1298
C -1.1970 -1.4355 1.3321
H 2.0645 -0.4627 -0.9262
C 2.2430 -0.1323 0.0942
H 0.4691 -2.4190 0.4466
C 0.2032 -2.0266 1.4327
C -0.2777 0.8023 0.6801
H 2.5066 1.2465 2.5215
C -2.2650 0.8642 -4.3564
C -2.5849 0.1932 0.0561
SMILES: C(=N/c1nnc[nH]1)/[C@@H]1CC[C@H]2C[C@@H]3CC[C@]23C1

29
C9H18N2
H 1.0094 2.3571 -1.6747
C -0.2004 -0.7264 0.0431
H -1.5128 -0.9784 -1.6612
H -1.0894 2.9357 -0.4160
H 2.6990 1.2720 -0.3675
H 1.6599 1.1479 1.0485
N -0.3205 -0.3448 1.4508
C -1.4039 -0.3131 -0.8011
H -0.5330 0.6462 1.4617
C 1.7952 -1.5489 -0.0099
H 0.1630 -2.6007 -1.0236
C -1.3419 -1.0597 2.1988
H 0.1038 -2.8688 0.7296
C -1.2647 1.1251 -1.3203
H -2.3187 -0.4055 -0.2134
H 2.5633 -2.0032 -0.6323
C 1.6664 1.1206 -0.0416
N -0.6265 2.0411 -0.3634
C 0.3775 -2.1617 -0.0495
H -2.2548 1.5133 -1.5607
H 1.0875 3.1902 -0.1206
H -1.0617 -2.1047 2.3181
H -2.3435 -1.0329 1.7508
H -1.4100 -0.6245 3.1939
C 1.1694 -0.2301 -0.5008
H 2.1532 -1.4549 1.0127
H 1.1222 -0.2585 -1.5951
C 0.8068 2.2510 -0.5984
H -0.6949 1.1166 -2.2578
SMILES: CN[C@@]12CCNCC[C@H]1CC2

35
C14H14N6O
H 3.2593 -0.3118 3.4912
N -0.8833 -1.6901 -0.8670
C 0.4489 -2.7159 0.7961
H -3.6429 4.3422 0.9688
C -1.7132 1.6404 -2.1581
H -0.4036 0.8776 -0.6476
C -2.1875 2.7843 -1.3151
C -0.4751 1.3006 -4.1322
N -2.4712 4.8814 -0.6829
N -2.9346 2.7102 -0.2321
O -0.8667 2.2214 -3.1293
H -2.1055 -0.8917 -2.2669
H 3.9888 -2.3281 4.7153
C -1.3598 -0.6793 -1.5040
N 0.5763 -0.3379 0.4897
H -2.5706 1.1705 -2.6551
H -1.3510 0.8936 -4.6450
C 0.0609 -1.5583 0.1480
H 0.1075 0.4819 -3.7091
C 3.2678 -2.4060 3.9145
H 3.0654 -4.5491 4.1160
C 2.7393 -3.6750 3.5699
H 1.8448 0.7061 1.7066
H 0.1346 1.8508 -4.8411
N -1.0779 0.6407 -1.3692
C 1.9174 -1.3960 2.1899
C -3.0788 4.0183 0.1125
C 1.8243 -3.8055 2.5595
C 1.3881 -2.6616 1.8401
H -1.3494 4.4159 -2.3535
H 0.0101 -3.6538 0.4879
C 1.4586 -0.2781 1.4624
H 1.4214 -4.7749 2.2995
N -1.9071 4.0641 -1.5966
C 2.8647 -1.2868 3.2368
SMILES: CO[C@@H](N/C=N\c1cc2ccccc2cn1)c1ncn[nH]1